## Isomers, computed (isolated molecules, 298.15 K)

### C11H16O2 (±1 kJ/mol)

isomer: enthalpy above the lowest of these (kJ/mol)
- C=CC[C@@H](C=C)C[C@H](C=C)C(=O)O: 5.7
- C=CC[C@@H](C=C)C[C@@H](C=C)C(=O)O: 0.0

### C8H9N (±0.8 kJ/mol)

- C#CC[C@@H]1C[C@@H]1CC#N: 7.1
- C#CC[C@@H]1C[C@H]1CC#N: 0.0

### C14H14O (±1 kJ/mol)

- COc1ccc([C@@H]2[C@@H]3C=CC=C[C@@H]32)cc1: 6.7
- COc1ccc([C@H]2[C@@H]3C=CC=C[C@@H]32)cc1: 0.0

### C9H19OP (±2 kJ/mol)

- CP(C)/C=C/[C@@H](O)C(C)(C)C: 21.2
- CC(C)C[C@@H](CC=O)P(C)C: 0.0

### C9H15BrSi (±0.9 kJ/mol)

- C[Si](C)(C)/C=C/C=C\C=C\Br: 12.9
- C[Si](C)(C)/C=C/C=C\C=C/Br: 6.9
- C[Si](C)(C)/C=C/C=C/C=C/Br: 6.7
- C[Si](C)(C)/C=C/C=C/C=C\Br: 0.0

### C10H14ClNO2S (±3 kJ/mol)

- CC(=O)[C@@H]1NC[C@@H](C=O)[C@@H]2S[C@@H](Cl)C[C@@H]21: 18.4
- CC(C)CNS(=O)(=O)c1cccc(Cl)c1: 12.9
- CC(C)c1cccc(S(=O)(=O)NCCl)c1: 4.5
- CS(=O)(=O)[C@@H](Cl)CCc1ccc(N)cc1: 0.0